Conformers, computed (isolated molecules, atoms numbered as in the SMILES, hydrogens last, ±0.1 kcal/mol)

C[C@H]([C@@H]1CSc2ccsc21)[C@@]12CCCC[C@@H]1CCCC2:

conformer,shape,relative energy (kcal/mol)
1,C1-C2-C3-C4 61°; C1-C2-C11-C12 41°; C2 on C11 equatorial; C20 on C11 axial; C17 on C16 equatorial; C2 on C11 axial; C12 on C11 equatorial; C15 on C16 axial,0.00
2,C1-C2-C3-C4 89°; C1-C2-C11-C12 71°,4.08
3,C1-C2-C3-C4 -93°; C1-C2-C11-C12 42°; C2 on C11 equatorial; C20 on C11 axial; C17 on C16 equatorial; C2 on C11 axial; C12 on C11 equatorial; C15 on C16 axial,4.18
4,C1-C2-C3-C4 88°; C1-C2-C11-C12 -163°; C2 on C11 equatorial; C20 on C11 axial; C17 on C16 equatorial; C2 on C11 axial; C12 on C11 equatorial; C15 on C16 axial,4.18
5,C1-C2-C3-C4 90°; C1-C2-C11-C12 -161°,6.11

C[C@H](C1Cc2ccccc2C1)[C@H](O)c1cnc2c(n1)CCNCC2:

conformer,shape,relative energy (kcal/mol)
1,C1-C2-C3-C4 -178°; C1-C2-C12-O13 62°; C2-C12-O13-H39 -120°; C2-C12-C14-C15 -62°; hydrogen bond O13-H···N19 1.95 Å,0.00
2,C1-C2-C3-C4 59°; C1-C2-C12-O13 64°; C2-C12-O13-H39 -113°; C2-C12-C14-C15 -68°; hydrogen bond O13-H···N19 1.99 Å,0.22
3,C1-C2-C3-C4 -50°; C1-C2-C12-O13 63°; C2-C12-O13-H39 -118°; C2-C12-C14-C15 -64°; hydrogen bond O13-H···N19 1.97 Å,1.85
4,C1-C2-C3-C4 79°; C1-C2-C12-O13 -160°; C2-C12-O13-H39 -107°; C2-C12-C14-C15 -78°; hydrogen bond O13-H···N19 2.00 Å,1.92
5,C1-C2-C3-C4 -56°; C1-C2-C12-O13 -50°; C2-C12-O13-H39 -179°; C2-C12-C14-C15 21°,2.20

C[C@H](C1Cc2ccccc2C1)[C@@H](O)c1cnc2c(n1)CCNCC2:

conformer,shape,relative energy (kcal/mol)
1,C1-C2-C3-C4 -56°; C1-C2-C12-O13 178°; C2-C12-O13-H39 89°; C2-C12-C14-C15 95°; hydrogen bond O13-H···N19 2.12 Å,0.00
2,C1-C2-C3-C4 -55°; C1-C2-C12-O13 -174°; C2-C12-O13-H39 -178°; C2-C12-C14-C15 -76°,1.66
3,C1-C2-C3-C4 170°; C1-C2-C12-O13 -161°; C2-C12-O13-H39 -157°; C2-C12-C14-C15 -83°,2.80
4,C1-C2-C3-C4 -60°; C1-C2-C12-O13 -180°; C2-C12-O13-H39 -180°; C2-C12-C14-C15 -72°,2.85
5,C1-C2-C3-C4 -66°; C1-C2-C12-O13 167°; C2-C12-O13-H39 173°; C2-C12-C14-C15 -4°,3.59

C[C@H](C1NCCCN1)[C@H]1CN[C@H]2NCC[C@@](O)(Cl)[C@H]21:

conformer,shape,relative energy (kcal/mol)
1,C1-C2-C3-N4 -72°; C1-C2-C9-C10 -65°; C15-C16-O17-H43 177°; hydrogen bond O17-H···N4 1.73 Å,0.00
2,C1-C2-C3-N4 -42°; C1-C2-C9-C10 -59°; C15-C16-O17-H43 -137°; hydrogen bond O17-H···N4 1.73 Å,0.00
3,C1-C2-C3-N4 -67°; C1-C2-C9-C10 174°; C15-C16-O17-H43 -67°; hydrogen bond O17-H···N13 1.96 Å,0.47
4,C1-C2-C3-N4 -45°; C1-C2-C9-C10 84°; C15-C16-O17-H43 61°,3.05
5,C1-C2-C3-N4 -67°; C1-C2-C9-C10 157°; C15-C16-O17-H43 -169°,3.69

C[C@H](C1NCCCN1)[C@H]1CN[C@H]2NCC[C@@](O)(Cl)[C@@H]21:

conformer,shape,relative energy (kcal/mol)
1,C1-C2-C3-N4 166°; C1-C2-C9-C10 -85°; C15-C16-O17-H43 173°; hydrogen bond O17-H···N8 1.73 Å,0.00
2,C1-C2-C3-N4 -169°; C1-C2-C9-C10 -66°; C15-C16-O17-H43 -179°; hydrogen bond O17-H···N4 1.78 Å,4.65
3,C1-C2-C3-N4 59°; C1-C2-C9-C10 82°; C15-C16-O17-H43 -177°; C2 on C3 axial; N11 on C12 equatorial; O17 on C16 axial; Cl18 on C16 equatorial; C9 on C19 equatorial,6.46

C[C@H]([C@H]1OCC[C@H]2CCCC[C@@H]2O1)N1CC[C@@H]2OCC[C@H]21:

conformer,shape,relative energy (kcal/mol)
1,C1-C2-C3-O4 37°; C1-C2-N14-C15 -66°; C6 on C7 equatorial; O13 on C12 equatorial,0.00
2,C1-C2-C3-O4 -62°; C1-C2-N14-C15 46°; C6 on C7 equatorial; O13 on C12 equatorial,2.76
3,C1-C2-C3-O4 -55°; C1-C2-N14-C15 -56°; C6 on C7 equatorial; O13 on C12 equatorial,2.88
4,C1-C2-C3-O4 46°; C1-C2-N14-C15 53°; C6 on C7 equatorial; O13 on C12 equatorial,4.03
5,C1-C2-C3-O4 -53°; C1-C2-N14-C15 -158°; C6 on C7 equatorial; O13 on C12 equatorial,4.63